# Proton affinities (calculated, gas phase, 298.15 K, from a machine-learned potential, ±1.9 kJ/mol)

## C=CC=CCC(N)=O

| ion formed | atom | proton affinity (kJ/mol) |
| --- | --- | --- |
| C=CC=CCC(N)=[OH+] | O | 896.3 |

## C=CC=CCNC(C)=O

| ion formed | atom | proton affinity (kJ/mol) |
| --- | --- | --- |
| C=CC=CCNC(C)=[OH+] | O | 902.9 |

## C=CC=CCS

| ion formed | atom | proton affinity (kJ/mol) |
| --- | --- | --- |
| C=CC=CC[SH2+] | S | 799.7 |

## C=CC=CCS(C)(=O)=O

| ion formed | atom | proton affinity (kJ/mol) |
| --- | --- | --- |
| C=CC=CCS(C)(=O)=[OH+] | O | 822.8 |

## C=CCB(O)O

| ion formed | atom | proton affinity (kJ/mol) |
| --- | --- | --- |
| C=CCB(O)[OH2+] | O | 773.5 |